Calculated conformers (gas phase, atoms numbered as in the SMILES, hydrogens last, machine-learned potential, ±0.1 kcal/mol):

Cc1csc(CO)n1

| conformer | shape | ΔE (kcal/mol) |
| --- | --- | --- |
| 1 | S4-C5-C6-O7 -169°; C5-C6-O7-H15 -13°; hydrogen bond O7-H···N8 2.09 Å | 0.00 |
| 2 | S4-C5-C6-O7 19°; C5-C6-O7-H15 -168° | 1.65 |
| 3 | S4-C5-C6-O7 78°; C5-C6-O7-H15 -62° | 2.51 |

15
Cc1csc(CO)n1 conformer 1, 0.00 kcal/mol
C -2.2919 0.2211 0.8905
C -1.1041 -0.2799 0.1415
C -1.0616 -1.3691 -0.6733
S 0.5153 -1.5733 -1.3223
C 1.0234 -0.1716 -0.4616
C 2.4143 0.3923 -0.5256
O 2.5989 1.3732 0.4623
N 0.0963 0.3942 0.2510
H -3.1510 -0.4258 0.7317
H -2.0763 0.2636 1.9570
H -2.5479 1.2283 0.5649
H -1.8590 -2.0512 -0.9131
H 3.1453 -0.4049 -0.3806
H 2.5785 0.8165 -1.5211
H 1.7198 1.5865 0.7987

15
Cc1csc(CO)n1 conformer 2, 1.65 kcal/mol
C 0.2480 -0.7058 -2.5944
C 0.2219 -0.6621 -1.1037
C 0.5802 -1.6690 -0.2571
S 0.4149 -1.1753 1.3757
C -0.1313 0.3605 0.8180
C -0.5552 1.4345 1.7663
O -0.0250 1.1303 3.0436
N -0.1820 0.4953 -0.4737
H 0.9265 0.0530 -2.9819
H 0.5744 -1.6804 -2.9493
H -0.7422 -0.4986 -2.9974
H 0.9413 -2.6502 -0.5131
H -0.1877 2.3894 1.3864
H -1.6474 1.4717 1.7924
H -0.4364 1.7067 3.6881

15
Cc1csc(CO)n1 conformer 3, 2.51 kcal/mol
C 1.0008 -2.3757 0.5237
C 0.6846 -1.0315 -0.0393
C 1.1256 -0.5349 -1.2308
S 0.5333 1.0530 -1.4686
C -0.2943 0.9490 0.0475
C -1.1664 2.0632 0.5383
O -2.4370 2.0810 -0.0927
N -0.1251 -0.1766 0.6758
H 1.6275 -2.9444 -0.1589
H 1.5208 -2.2747 1.4749
H 0.0837 -2.9330 0.7060
H 1.7622 -1.0146 -1.9543
H -1.3519 1.8954 1.5949
H -0.6572 3.0224 0.4164
H -2.3067 2.2214 -1.0328

Cc1nc(O)cs1

| conformer | shape | ΔE (kcal/mol) |
| --- | --- | --- |
| 1 | N3-C4-O5-H11 1° | 0.00 |
| 2 | N3-C4-O5-H11 -179° | 3.10 |

12
Cc1nc(O)cs1 conformer 1, 0.00 kcal/mol
C 1.9025 0.7898 -0.6260
C 0.6381 0.0803 -0.2749
N -0.3454 0.6382 0.3784
C -1.3661 -0.2517 0.5585
O -2.4720 0.1509 1.2179
C -1.1856 -1.5003 0.0489
S 0.3569 -1.5643 -0.6997
H 2.7627 0.3110 -0.1605
H 1.8327 1.8135 -0.2700
H 2.0623 0.7988 -1.7028
H -2.3306 1.0734 1.4502
H -1.8555 -2.3397 0.0801

12
Cc1nc(O)cs1 conformer 2, 3.10 kcal/mol
C 1.5206 1.6454 -0.1837
C 0.4719 0.6077 0.0380
N 0.2860 -0.4098 -0.7542
C -0.7374 -1.1875 -0.2982
O -1.0237 -2.2777 -1.0449
C -1.3499 -0.7778 0.8493
S -0.5989 0.6678 1.3908
H 2.0370 1.4187 -1.1117
H 2.2420 1.6509 0.6317
H 1.0804 2.6384 -0.2532
H -1.7612 -2.7423 -0.6444
H -2.1668 -1.2338 1.3804

FC(F)(F)c1csc(-c2ccccc2)n1

| conformer | shape | ΔE (kcal/mol) |
| --- | --- | --- |
| 1 | F1-C2-C5-C6 0°; S7-C8-C9-C10 180° | 0.00 |
| 2 | F1-C2-C5-C6 -180°; S7-C8-C9-C10 0° | 1.79 |

FC(F)(F)c1cscn1

| conformer | shape | ΔE (kcal/mol) |
| --- | --- | --- |
| 1 | F1-C2-C5-C6 0° | 0.00 |
| 2 | F1-C2-C5-C6 178° | 1.72 |

11
FC(F)(F)c1cscn1 conformer 1, 0.00 kcal/mol
F 0.1563 1.3762 -2.0181
C 0.4251 0.1450 -1.5677
F 1.7268 -0.0764 -1.7516
F -0.2384 -0.7192 -2.3365
C 0.0374 0.0155 -0.1289
C -0.5173 1.0094 0.6181
S -0.8055 0.4294 2.1961
C -0.1610 -1.0977 1.7335
N 0.2416 -1.1818 0.5006
H -0.7581 2.0138 0.3187
H -0.1069 -1.9143 2.4358

11
FC(F)(F)c1cscn1 conformer 2, 1.72 kcal/mol
F -0.2485 2.4612 0.0186
C -0.6036 1.3743 -0.6482
F -1.9431 1.3301 -0.6823
F -0.1952 1.5181 -1.9171
C -0.0398 0.1240 -0.0376
C -0.2921 -1.1258 -0.5216
S 0.5245 -2.2740 0.4354
C 1.1398 -0.9991 1.4100
N 0.7723 0.1989 1.0580
H -0.8981 -1.4056 -1.3656
H 1.7839 -1.2022 2.2504